**Calculated acidities of COc1c[nH]c2cc(C)ccc12 (gas phase, 298.15 K, ±0.5 kcal/mol)**

ion formed	atom	deprotonation enthalpy (kcal/mol)
COc1c[n-]c2cc(C)ccc12	N	350.9